Tautomers (computed, isolated molecules, 298.15 K, from a machine-learned potential, ±0.016 eV)

| tautomer A | tautomer B | ΔH (A to B) (eV) | ΔG (A to B) (eV) | B at equilibrium (%) |
| --- | --- | --- | --- | --- |
| O=C1C=CC(Cc2ccccc2)=CC1 | Oc1ccc(Cc2ccccc2)cc1 | -0.726 | -0.701 | >99 |
| O=C1C=CC(Cl)=CC1 | Oc1ccc(Cl)cc1 | -0.791 | -0.760 | >99 |
| O=C1C=CC(F)=CC1 | Oc1ccc(F)cc1 | -0.768 | -0.736 | >99 |
| O=C1C=CC(=O)CC1 | Oc1ccc(O)cc1 | -0.391 | -0.373 | >99 |
| O=C1C=CC(O)=CC1 | Oc1ccc(O)cc1 | -0.714 | -0.673 | >99 |